Conformers of O=C(Cc1ccc(Cl)cc1)c1ccc(F)cc1 (calculated, gas phase, atoms numbered as in the SMILES, hydrogens last, machine-learned potential, ±0.1 kcal/mol)

conformer: shape, ΔE (kcal/mol)
- 1: O1-C2-C3-C4 -104°; C2-C3-C4-C5 -132°; O1-C2-C11-C12 177°, 0.00
- 2: O1-C2-C3-C4 -101°; C2-C3-C4-C5 -134°; O1-C2-C11-C12 -5°, 0.00
- 3: O1-C2-C3-C4 -102°; C2-C3-C4-C5 51°; O1-C2-C11-C12 177°, 0.00
- 4: O1-C2-C3-C4 -104°; C2-C3-C4-C5 -132°; O1-C2-C11-C12 1°, 0.02
- 5: O1-C2-C3-C4 0°; C2-C3-C4-C5 -90°; O1-C2-C11-C12 0°, 0.92